## Proton affinities (calculated, gas phase, 298.15 K, ±0.6 kcal/mol)

### N#CCNc1ncc2ccccc2c1C(N)=O

ion formed	atom	proton affinity (kcal/mol)
N#CCNc1[nH+]cc2ccccc2c1C(N)=O	N	222.6
N#CC[NH2+]c1ncc2ccccc2c1C(N)=O	N	217.4
N#CCNc1ncc2ccccc2c1C(N)=[OH+]	O	214.7
[NH+]#CCNc1ncc2ccccc2c1C(N)=O	N	199.9

### CC(=O)Nc1cc2cccc(C(N)=O)c2[nH]1

ion formed	atom	proton affinity (kcal/mol)
CC(=O)Nc1cc2cccc(C(N)=[OH+])c2[nH]1	O	218.9
CC(=[OH+])Nc1cc2cccc(C(N)=O)c2[nH]1	O	214.5

### C=Cc1cc(C(F)(F)F)no1

ion formed	atom	proton affinity (kcal/mol)
C=Cc1cc(C(F)(F)F)[nH+]o1	N	198.2

### CS(=O)(=O)c1ccc(C(N)=O)cn1

ion formed	atom	proton affinity (kcal/mol)
CS(=O)(=O)c1ccc(C(N)=O)c[nH+]1	N	213.3
CS(=O)(=O)c1ccc(C(N)=[OH+])cn1	O	200.8
CS(=O)(=[OH+])c1ccc(C(N)=O)cn1	O	198.7